**Reaction energies, computed (isolated molecules, 298.15 K, ±0.02 to 0.05 eV)**

reaction	type	heat of reaction (eV)	Gibbs energy of reaction (eV)
C[Si](C)(C)OC=CB(O)O + water (O) ⇌ C[Si](C)(C)OCC(O)B(O)O	addition of water to the C=C bond	-0.073	0.408
C[Si](C)(C)OC=CB(O)O + hydrogen bromide (Br) ⇌ C[Si](C)(C)OCC(Br)B(O)O	addition of hydrogen bromide to the C=C bond	-0.366	0.111
C[Si](C)(C)OC=CB(O)O + chlorine (ClCl) ⇌ C[Si](C)(CCl)OC=CB(O)O + hydrogen chloride (Cl)	chlorination of a saturated carbon	-0.974	-0.965
C[Si](C)(C)OC=CB(O)O + bromine (BrBr) ⇌ C[Si](C)(C)OC(Br)C(Br)B(O)O	addition of bromine to the C=C bond	-1.093	-0.579
C[Si](C)(C)OC=CB(O)O + hydrogen chloride (Cl) ⇌ C[Si](C)(C)OC(Cl)CB(O)O	addition of hydrogen chloride to the C=C bond	-0.552	-0.066
C[Si](C)(C)OC=CB(O)O + water (O) ⇌ C[Si](C)(C)OC(O)CB(O)O	addition of water to the C=C bond	-0.566	-0.054
C[Si](C)(C)OC=CB(O)O + hydrogen bromide (Br) ⇌ C[Si](C)(C)OC(Br)CB(O)O	addition of hydrogen bromide to the C=C bond	-0.607	-0.121
C[Si](C)(C)OC=CB(O)O + hydrogen chloride (Cl) ⇌ C[Si](C)(C)OCC(Cl)B(O)O	addition of hydrogen chloride to the C=C bond	-0.258	0.223
NC(=O)c1cnccc1[N+](=O)[O-] + 3 hydrogen ([H][H]) ⇌ NC(=O)c1cnccc1N + 2 water (O)	reduction of the nitro group with hydrogen	-5.394	-5.239
NC(=O)c1cnccc1[N+](=O)[O-] + chlorine (ClCl) ⇌ NC(=O)c1c([N+](=O)[O-])ccnc1Cl + hydrogen chloride (Cl)	chlorination of the aromatic ring	-1.210	-1.194
NC(=O)c1cnccc1[N+](=O)[O-] + water (O) ⇌ ammonia (N) + O=C(O)c1cnccc1[N+](=O)[O-]	hydrolysis of the C(=O)-N bond	0.094	0.103
NC(=O)c1cnccc1[N+](=O)[O-] + nitric acid (O[N+](=O)[O-]) ⇌ NC(=O)c1c([N+](=O)[O-])ccnc1[N+](=O)[O-] + water (O)	nitration of the aromatic ring with nitric acid	-0.983	-0.927
NC(=O)c1cnccc1[N+](=O)[O-] + methane (C) ⇌ Cc1cnccc1[N+](=O)[O-] + formamide (NC=O)	exchange of groups with methane	0.131	0.027
NC(=O)c1cnccc1[N+](=O)[O-] + nitric acid (O[N+](=O)[O-]) ⇌ NC(=O)c1cnc([N+](=O)[O-])cc1[N+](=O)[O-] + water (O)	nitration of the aromatic ring with nitric acid	-1.089	-1.033
NC(=O)c1cnccc1[N+](=O)[O-] + chlorine (ClCl) ⇌ NC(=O)c1cncc(Cl)c1[N+](=O)[O-] + hydrogen chloride (Cl)	chlorination of the aromatic ring	-1.089	-1.068
O=[N+]([O-])c1ccc2ccc(C(F)(F)F)cc2n1 + methane (C) ⇌ Cc1ccc2ccc([N+](=O)[O-])nc2c1 + fluoroform (FC(F)F)	exchange of groups with methane	0.134	0.036
O=[N+]([O-])c1ccc2ccc(C(F)(F)F)cc2n1 + 3 hydrogen ([H][H]) ⇌ Nc1ccc2ccc(C(F)(F)F)cc2n1 + 2 water (O)	reduction of the nitro group with hydrogen	-5.205	-5.061
O=[N+]([O-])c1ccc2ccc(C(F)(F)F)cc2n1 + nitric acid (O[N+](=O)[O-]) ⇌ O=[N+]([O-])c1cc2ccc(C(F)(F)F)cc2nc1[N+](=O)[O-] + water (O)	nitration of the aromatic ring with nitric acid	-0.810	-0.743
O=[N+]([O-])c1ccc2ccc(C(F)(F)F)cc2n1 + chlorine (ClCl) ⇌ O=[N+]([O-])c1ccc2c(Cl)cc(C(F)(F)F)cc2n1 + hydrogen chloride (Cl)	chlorination of the aromatic ring	-1.202	-1.178
O=[N+]([O-])c1ccc2ccc(C(F)(F)F)cc2n1 + chlorine (ClCl) ⇌ O=[N+]([O-])c1cc(Cl)c2ccc(C(F)(F)F)cc2n1 + hydrogen chloride (Cl)	chlorination of the aromatic ring	-1.209	-1.185
O=[N+]([O-])c1ccc2ccc(C(F)(F)F)cc2n1 + nitric acid (O[N+](=O)[O-]) ⇌ O=[N+]([O-])c1ccc2cc([N+](=O)[O-])c(C(F)(F)F)cc2n1 + water (O)	nitration of the aromatic ring with nitric acid	-0.864	-0.790
C=C(C)CCC#N + hydrogen bromide (Br) ⇌ CC(C)(Br)CCC#N	addition of hydrogen bromide to the C=C bond	-0.818	-0.330
C=C(C)CCC#N + hydrogen bromide (Br) ⇌ CC(CBr)CCC#N	addition of hydrogen bromide to the C=C bond	-0.700	-0.210
C=C(C)CCC#N + methane (C) ⇌ isobutene (C=C(C)C) + CCC#N	exchange of groups with methane	0.088	0.017
C=C(C)CCC#N + water (O) ⇌ CC(CO)CCC#N	addition of water to the C=C bond	-0.317	0.185
C=C(C)CCC#N + chlorine (ClCl) ⇌ C=C(C)C(Cl)CC#N + hydrogen chloride (Cl)	chlorination of a saturated carbon	-1.246	-1.221
C=C(C)CCC#N + hydrogen chloride (Cl) ⇌ CC(CCl)CCC#N	addition of hydrogen chloride to the C=C bond	-0.601	-0.116
C=C(C)CCC#N + methane (C) ⇌ C=C(C)CC + acetonitrile (CC#N)	exchange of groups with methane	0.081	0.035
C=C(C)CCC#N + water (O) ⇌ C=C(C)CCC(N)=O	addition of water to the C≡N bond	-0.730	-0.269